## Acidities of Cc1ccc(CN)s1, computed (isolated molecules, 298.15 K, from a machine-learned potential, ±1.9 kJ/mol)

ion formed,atom,deprotonation enthalpy (kJ/mol)
Cc1ccc(C[NH-])s1,N,1628